# Conformers (calculated, isolated molecules, atoms numbered as in the SMILES, hydrogens last, from a machine-learned potential, ±0.004 eV)

## O=C(N[C@H]1C[C@@H]2SCC[C@@H]2N1)c1ccnc2ccncc12

conformer: shape | relative energy (eV)
1: O1-C2-N3-C4 -1°; C2-N3-C4-C5 89°; O1-C2-C12-C13 -134° | 0.000
2: O1-C2-N3-C4 2°; C2-N3-C4-C5 78°; O1-C2-C12-C13 -46° | 0.019
3: O1-C2-N3-C4 1°; C2-N3-C4-C5 -64°; O1-C2-C12-C13 135°; hydrogen bond N11-H···O1 2.26 Å | 0.040
4: O1-C2-N3-C4 1°; C2-N3-C4-C5 -64°; O1-C2-C12-C13 -131°; hydrogen bond N11-H···O1 2.26 Å | 0.043
5: O1-C2-N3-C4 3°; C2-N3-C4-C5 -64°; O1-C2-C12-C13 50°; hydrogen bond N11-H···O1 2.27 Å | 0.066

## COC(=O)N(O)[C@H](C(N)=O)C(=O)[C@H]1CC[C@@H](Br)[C@H]1CCO

1: C1-O2-C3-O4 0°; O2-C3-N5-O6 -20°; C3-N5-O6-H25 -69°; C3-N5-C7-C8 -165°; N5-C7-C8-N9 34°; hydrogen bond O6-H···O12 1.99 Å | 0.000
2: C1-O2-C3-O4 3°; O2-C3-N5-O6 17°; C3-N5-O6-H25 -101°; C3-N5-C7-C8 83°; N5-C7-C8-N9 -17°; hydrogen bond N9-H···O4 2.00 Å; hydrogen bond O21-H···O4 2.00 Å | 0.063
3: C1-O2-C3-O4 2°; O2-C3-N5-O6 -165°; C3-N5-O6-H25 -145°; C3-N5-C7-C8 -69°; N5-C7-C8-N9 -17°; hydrogen bond O6-H···O12 1.98 Å; hydrogen bond N9-H···O6 2.02 Å | 0.081
4: C1-O2-C3-O4 7°; O2-C3-N5-O6 167°; C3-N5-O6-H25 -2°; C3-N5-C7-C8 -173°; N5-C7-C8-N9 0°; hydrogen bond O6-H···O4 1.93 Å; hydrogen bond N9-H···O6 2.02 Å | 0.142
5: C1-O2-C3-O4 5°; O2-C3-N5-O6 -163°; C3-N5-O6-H25 -11°; C3-N5-C7-C8 -172°; N5-C7-C8-N9 -56°; hydrogen bond O6-H···O4 1.94 Å; hydrogen bond N9-H···O12 2.30 Å; hydrogen bond O21-H···O10 1.88 Å | 0.167

## CC(C)[C@H]1C=C1c1ccc(Cl)cc1

1: C1-C2-C4-C5 -154°; C5-C6-C7-C8 5° | 0.000
2: C1-C2-C4-C5 90°; C5-C6-C7-C8 180° | 0.001

## O=C(OCO)[C@H](O)C1CC1

1: O1-C2-O3-C4 0°; C2-O3-C4-O5 68°; O3-C4-O5-H13 -75°; O1-C2-C6-O7 10°; C2-C6-O7-H15 -8°; hydrogen bond O5-H···O1 2.25 Å; hydrogen bond O7-H···O1 2.04 Å | 0.000
2: O1-C2-O3-C4 2°; C2-O3-C4-O5 -68°; O3-C4-O5-H13 74°; O1-C2-C6-O7 6°; C2-C6-O7-H15 -4°; hydrogen bond O5-H···O1 2.23 Å; hydrogen bond O7-H···O1 2.04 Å | 0.001
3: O1-C2-O3-C4 2°; C2-O3-C4-O5 -68°; O3-C4-O5-H13 74°; O1-C2-C6-O7 13°; C2-C6-O7-H15 -12°; hydrogen bond O5-H···O1 2.23 Å; hydrogen bond O7-H···O1 2.07 Å | 0.042
4: O1-C2-O3-C4 2°; C2-O3-C4-O5 -68°; O3-C4-O5-H13 74°; O1-C2-C6-O7 30°; C2-C6-O7-H15 -42°; hydrogen bond O5-H···O1 2.22 Å | 0.094
5: O1-C2-O3-C4 1°; C2-O3-C4-O5 -68°; O3-C4-O5-H13 75°; O1-C2-C6-O7 -153°; C2-C6-O7-H15 -61°; hydrogen bond O5-H···O1 2.23 Å | 0.120

## C[C@H]1CCC[C@H]2CNC[C@H]2C1

1: differs in other angles | 0.000
2: differs in other angles | 0.007
3: differs in other angles | 0.052
4: differs in other angles | 0.156
5: differs in other angles | 0.199

## C[C@H]1CCC[C@@H]2CNC[C@H]2C1

1: differs in other angles | 0.000
2: differs in other angles | 0.032